Calculated enthalpies of isomers (gas phase, 298.15 K):

C8H8 (±0.18 kcal/mol):

isomer,relative enthalpy (kcal/mol)
C#CC/C=C/C#CC,0.0
C#CC/C=C\C#CC,0.0

C7H12N2O2 (±0.5 kcal/mol):

isomer,relative enthalpy (kcal/mol)
CC/C=N/C(=O)CNC(C)=O,0.0
C=C[C@H](N)C(=O)NCC(C)=O,9.5
C=C[C@H](CN)N/C=C\C(=O)O,13.6
CN(C)CC(=O)/C=C/C(N)=O,19.3

C15H28Cl2N2 (±0.3 kcal/mol):

isomer,relative enthalpy (kcal/mol)
CN[C@H]1CCCC[C@H](C[C@]2(Cl)CC[C@H](Cl)C[C@H]2N)C1,0.0
CN[C@H]1CCCC[C@H](C[C@@]2(Cl)CC[C@H](Cl)C[C@@H]2N)C1,3.1
CN[C@H]1CCCC[C@H](C[C@@]2(Cl)CC[C@H](Cl)C[C@H]2N)C1,4.2
CN[C@H]1CCCC[C@H](C[C@@]2(Cl)CC[C@@H](Cl)C[C@@H]2N)C1,5.6

C12H14O3 (±0.2 kcal/mol):

isomer,relative enthalpy (kcal/mol)
COc1ccc(/C=C(/C)CC(=O)O)cc1,0.0
COc1ccc(/C=C(\C)CC(=O)O)cc1,0.6

C13H21BrN2 (±0.7 kcal/mol):

isomer,relative enthalpy (kcal/mol)
C#C[C@H]1C[C@H](CCNC)[C@H]2CCCN[C@@]12Br,0.0
N[C@]12CCCN(/C=C/C3CCC3)[C@H]1[C@@H](Br)C2,9.5

C7H7ClO (±0.4 kcal/mol):

isomer,relative enthalpy (kcal/mol)
O[C@H](Cl)c1ccccc1,0.0
OCc1ccccc1Cl,3.3
OCc1cccc(Cl)c1,3.5
COc1cccc(Cl)c1,9.4
C/C(=C\Cl)c1ccco1,22.6
C=CCc1ccc(Cl)o1,31.4
C=C/C=C(\C=C)C(=O)Cl,32.3
Clc1cocc1C1CC1,39.2
C#CC/C=C/C(=O)CCl,56.7
CC#CCC(=C=O)CCl,58.1
C#C/C=C\[C@H](Cl)OC=C,74.4
C#CC(=C)CO/C=C\Cl,78.7